Conformers, calculated (isolated molecules, atoms numbered as in the SMILES, hydrogens last, ±0.004 eV):

O/N=C/[C@@H]1CCCc2ncnnc2[C@H]1C(F)(F)F:

| conformer | shape | relative energy (eV) |
| --- | --- | --- |
| 1 | H19-O1-N2-C3 -180°; N2-C3-C4-C5 130°; C13-C14-C15-F16 -59° | 0.000 |
| 2 | H19-O1-N2-C3 179°; N2-C3-C4-C5 -108°; C13-C14-C15-F16 60° | 0.034 |
| 3 | H19-O1-N2-C3 -179°; N2-C3-C4-C5 108°; C13-C14-C15-F16 -59° | 0.054 |
| 4 | H19-O1-N2-C3 177°; N2-C3-C4-C5 -114°; C13-C14-C15-F16 -174° | 0.071 |
| 5 | H19-O1-N2-C3 -179°; N2-C3-C4-C5 51°; C13-C14-C15-F16 -178° | 0.119 |

O/N=C\[C@@H]1CCCc2ncnnc2[C@H]1C(F)(F)F:

| conformer | shape | relative energy (eV) |
| --- | --- | --- |
| 1 | H19-O1-N2-C3 -178°; N2-C3-C4-C5 -77°; C13-C14-C15-F16 -59° | 0.000 |
| 2 | H19-O1-N2-C3 -180°; N2-C3-C4-C5 -156°; C13-C14-C15-F16 -178° | 0.013 |
| 3 | H19-O1-N2-C3 -177°; N2-C3-C4-C5 -75°; C13-C14-C15-F16 -176° | 0.028 |
| 4 | H19-O1-N2-C3 178°; N2-C3-C4-C5 61°; C13-C14-C15-F16 62° | 0.065 |

CN([C@@H]1O[C@@H]2CCCC[C@@]2(S(N)(=O)=O)O1)[C@@H]1CCCO1:

| conformer | shape | relative energy (eV) |
| --- | --- | --- |
| 1 | C1-N2-C3-O4 -165°; C9-C10-S11-N12 86°; C10-S11-N12-H34 -151°; C1-N2-C16-C17 66°; O4 on C5 equatorial; S11 on C10 axial; O15 on C10 equatorial; hydrogen bond N12-H···O20 1.97 Å | 0.000 |
| 2 | C1-N2-C3-O4 -167°; C9-C10-S11-N12 87°; C10-S11-N12-H34 82°; C1-N2-C16-C17 72°; O4 on C5 equatorial; S11 on C10 axial; O15 on C10 equatorial; hydrogen bond N12-H···O20 1.96 Å | 0.001 |
| 3 | C1-N2-C3-O4 -74°; C9-C10-S11-N12 173°; C10-S11-N12-H34 62°; C1-N2-C16-C17 -98°; O4 on C5 equatorial; S11 on C10 axial; O15 on C10 equatorial; hydrogen bond N12-H···O20 1.87 Å | 0.088 |
| 4 | C1-N2-C3-O4 -57°; C9-C10-S11-N12 -176°; C10-S11-N12-H34 76°; C1-N2-C16-C17 170°; O4 on C5 equatorial; S11 on C10 axial; O15 on C10 equatorial; hydrogen bond N12-H···N2 1.99 Å | 0.121 |
| 5 | C1-N2-C3-O4 -175°; C9-C10-S11-N12 -179°; C10-S11-N12-H34 144°; C1-N2-C16-C17 71°; O4 on C5 equatorial; S11 on C10 axial; O15 on C10 equatorial; hydrogen bond N12-H···O20 1.91 Å | 0.154 |

CN([C@@H]1O[C@@H]2CCCC[C@]2(S(N)(=O)=O)O1)[C@H]1CCCO1:

| conformer | shape | relative energy (eV) |
| --- | --- | --- |
| 1 | C1-N2-C3-O4 54°; C9-C10-S11-N12 -63°; C10-S11-N12-H34 70°; C1-N2-C16-C17 -53° | 0.000 |
| 2 | C1-N2-C3-O4 59°; C9-C10-S11-N12 -168°; C10-S11-N12-H34 -137°; C1-N2-C16-C17 -52° | 0.027 |
| 3 | C1-N2-C3-O4 68°; C9-C10-S11-N12 -165°; C10-S11-N12-H34 94°; C1-N2-C16-C17 -56° | 0.044 |
| 4 | C1-N2-C3-O4 67°; C9-C10-S11-N12 -56°; C10-S11-N12-H34 -101°; C1-N2-C16-C17 -69° | 0.071 |
| 5 | C1-N2-C3-O4 -53°; C9-C10-S11-N12 -173°; C10-S11-N12-H34 -126°; C1-N2-C16-C17 169° | 0.129 |

CN([C@@H]1O[C@H]2CCCC[C@@]2(S(N)(=O)=O)O1)[C@@H]1CCCO1:

| conformer | shape | relative energy (eV) |
| --- | --- | --- |
| 1 | C1-N2-C3-O4 -163°; C9-C10-S11-N12 174°; C10-S11-N12-H34 -71°; C1-N2-C16-C17 74°; hydrogen bond N12-H···O20 2.08 Å | 0.000 |
| 2 | C1-N2-C3-O4 50°; C9-C10-S11-N12 71°; C10-S11-N12-H34 58°; C1-N2-C16-C17 70°; O4 on C5 axial; S11 on C10 axial; O15 on C10 equatorial | 0.046 |
| 3 | C1-N2-C3-O4 -61°; C9-C10-S11-N12 -177°; C10-S11-N12-H34 145°; C1-N2-C16-C17 -92°; hydrogen bond N12-H···O20 1.85 Å | 0.075 |
| 4 | C1-N2-C3-O4 -170°; C9-C10-S11-N12 113°; C10-S11-N12-H34 53°; C1-N2-C16-C17 -156°; O4 on C5 equatorial; S11 on C10 equatorial; O15 on C10 axial; hydrogen bond N12-H···N2 2.00 Å | 0.130 |
| 5 | C1-N2-C3-O4 164°; C9-C10-S11-N12 61°; C10-S11-N12-H34 -127°; C1-N2-C16-C17 -168°; O4 on C5 axial; S11 on C10 axial; O15 on C10 equatorial | 0.136 |

Nc1ccc(C2=C[C@@H]2Oc2ccccc2)cc1:

| conformer | shape | relative energy (eV) |
| --- | --- | --- |
| 1 | H18-N1-C2-C3 -157°; C4-C5-C6-C7 175°; C7-C8-O9-C10 87°; C8-O9-C10-C11 176° | 0.000 |
| 2 | H18-N1-C2-C3 -157°; C4-C5-C6-C7 169°; C7-C8-O9-C10 -161°; C8-O9-C10-C11 -178° | 0.009 |
| 3 | H18-N1-C2-C3 158°; C4-C5-C6-C7 -8°; C7-C8-O9-C10 -158°; C8-O9-C10-C11 -2° | 0.009 |
| 4 | H18-N1-C2-C3 -26°; C4-C5-C6-C7 -8°; C7-C8-O9-C10 -161°; C8-O9-C10-C11 -178° | 0.012 |